# Electron affinities of radicals, computed (gas phase, 298.15 K, ±0.5 kcal/mol)

radical: anion | electron affinity (kcal/mol)
- CC1CC[N]C(C)C1: CC1CC[N-]C(C)C1 | 20.9
- CC1CCN(CCO)C[N]1: CC1CCN(CCO)C[N-]1 | 36.3
- CC1CCN(CC[O])CN1: CC1CCN(CC[O-])CN1 | 42.7
- CC1CCNC2(S([NH])(=O)=O)CCNCC12: CC1CCNC2(S([NH-])(=O)=O)CCNCC12 | 77.0
- CC1CCNC(B([O])OC(=O)O)CC1: CC1CCNC(B([O-])OC(=O)O)CC1 | 86.3
- CC1CCNC(B(O)OC([O])=O)CC1: CC1CCNC(B(O)OC(=O)[O-])CC1 | 103.5